## Calculated interaction energies (isolated molecules, molecules kept rigid in the shapes that they have in contact, zero with the same shapes far apart, ±0.004 eV)

### C#CCF and Oc1ccccc1, F···H

distance (Å)	energy (eV)
1.60	-0.071
1.80	-0.205
2.00	-0.233
2.20	-0.218
2.40	-0.190
2.70	-0.145
3.00	-0.109
3.50	-0.067
4.00	-0.043
5.00	-0.020
6.00	-0.011
8.00	-0.004

### OCCC[SiH3] and CN, H···N

distance (Å)	energy (eV)
1.51	-0.117
1.71	-0.309
1.91	-0.350
2.11	-0.328
2.31	-0.284
2.61	-0.215
2.91	-0.158
3.41	-0.095
3.91	-0.059
4.91	-0.026
5.91	-0.013
7.91	-0.005

### O/C=C/CCl and S, H···S

distance (Å)	energy (eV)
2.07	-0.096
2.27	-0.178
2.47	-0.197
2.67	-0.187
2.87	-0.165
3.17	-0.129
3.47	-0.098
3.97	-0.062
4.47	-0.040
5.47	-0.018
6.47	-0.008
8.47	-0.003

### CC(=O)[O-] and CCl, O···C

distance (Å)	energy (eV)
2.47	-0.415
2.67	-0.540
2.87	-0.570
3.07	-0.553
3.27	-0.514
3.57	-0.446
3.87	-0.381
4.37	-0.295
4.87	-0.233
5.87	-0.155
6.87	-0.110
8.87	-0.065

### C#CCC(C)C and CC(N)=O, C···N

distance (Å)	energy (eV)
2.88	-0.110
3.08	-0.199
3.28	-0.220
3.48	-0.209
3.68	-0.184
3.98	-0.142
4.28	-0.106
4.78	-0.063
5.28	-0.038
6.28	-0.014
7.28	-0.006
9.28	-0.001

### c1cnc[nH]1 and N#Cc1ccccc1, N···N

distance (Å)	energy (eV)
2.69	-0.193
2.89	-0.303
3.09	-0.328
3.29	-0.314
3.49	-0.284
3.79	-0.231
4.09	-0.184
4.59	-0.124
5.09	-0.084
6.09	-0.042
7.09	-0.024
9.09	-0.010